Electron affinities of radicals, calculated (isolated molecules, 298.15 K, machine-learned potential, ±2 kJ/mol)

radical: anion | electron affinity (kJ/mol)
C=Cc1cccc([N]CS(C)(=O)=O)c1: C=Cc1cccc([N-]CS(C)(=O)=O)c1 | 235
C=Cc1cccc(N[CH]S(C)(=O)=O)c1: C=Cc1cccc(N[CH-]S(C)(=O)=O)c1 | 179
[CH2]S(=O)(=O)CNc1cccc(C=C)c1: C=Cc1cccc(NCS([CH2-])(=O)=O)c1 | 242